# Computed reaction energies (gas phase, 298.15 K, from a machine-learned potential, ±0.6 kcal/mol)

reaction	type	ΔH (kcal/mol)	ΔG (kcal/mol)
O=C1CCC1C(F)(F)F + O ⇌ OC1(O)CCC1C(F)(F)F	hydration of the carbonyl group	-6.5	5.7
O=C1CCC1C(F)(F)F + NO ⇌ ON=C1CCC1C(F)(F)F + O	oxime formation	-9.2	-7.7
O=C1CCC1C(F)F + CN ⇌ CN=C1CCC1C(F)F + O	imine formation with methylamine	-2.2	-0.9
O=C1CCC1C(F)F + ClCl ⇌ O=C1CC(Cl)C1C(F)F + Cl	chlorination of a saturated carbon	-28.0	-27.4